Computed tautomeric equilibria (gas phase, 298.15 K, ±0.6 kcal/mol):

| tautomer A | tautomer B | ΔH (A to B) (kcal/mol) | ΔG (A to B) (kcal/mol) | B at equilibrium (%) |
| --- | --- | --- | --- | --- |
| CC(=O)C=CC(C=O)c1ccc(Cl)cc1 | CC(O)=CC=C(C=O)c1ccc(Cl)cc1 | -0.8 | -0.2 | 59 |
| CC(=O)C=CC(C=O)c1ccc(Cl)cc1 | CC(=O)CC=C(C=O)c1ccc(Cl)cc1 | -4.6 | -4.6 | >99 |
| CC(=O)C=CC(C=O)c1ccc(Cl)cc1 | CC(=O)C=CC(=CO)c1ccc(Cl)cc1 | -1.7 | -1.4 | 91 |
| CC(=O)C=CC(C=O)c1ccc(Cl)cc1 | C=C(O)C=CC(=CO)c1ccc(Cl)cc1 | 9.0 | 9.9 | <1 |
| CC(=O)CC(C=O)C=CC(F)F | CC(O)=CC(C=CC(F)F)=CO | 11.4 | 12.8 | <1 |
| CC(=O)CC(C=O)C=CC(F)F | C=C(O)CC(C=O)C=CC(F)F | 12.4 | 13.7 | <1 |
| CC(=O)CC(C=O)C=CC(F)F | C=C(O)CC(C=CC(F)F)=CO | 15.9 | 18.0 | <1 |
| CC(=O)CC(C=O)C=CC(F)F | CC(O)=CC(C=O)C=CC(F)F | 9.9 | 11.6 | <1 |
| CC(=O)CC(C=O)C=CN | C=C(O)CC(C=O)C=CN | 13.0 | 13.7 | <1 |
| CC(=O)CC(C=O)C=CN | CC(=O)CC(=CO)CC=N | 6.6 | 7.5 | <1 |
| CC(=O)CC(C=O)C=CN | CC(O)=CC(C=CN)=CO | 14.8 | 15.0 | <1 |
| CC(=O)CC(C=O)C=CN | CC(=O)CC(C=O)CC=N | 1.2 | 0.9 | 18 |
| CC(=O)CC(C=O)C=COc1ccccc1 | CC(O)=CC(C=O)C=COc1ccccc1 | 10.7 | 11.7 | <1 |
| CC(=O)CC(C=O)C=COc1ccccc1 | C=C(O)CC(C=COc1ccccc1)=CO | 16.7 | 18.1 | <1 |
| CC(=O)CC(C=O)C=COc1ccccc1 | CC(O)=CC(C=COc1ccccc1)=CO | 10.6 | 11.6 | <1 |
| CC(=O)CC(C=O)C=COc1ccccc1 | CC(=O)CC(C=COc1ccccc1)=CO | 3.5 | 4.6 | <1 |